# Conformers of COCSSCCC(C)=O, calculated (isolated molecules, atoms numbered as in the SMILES, hydrogens last, machine-learned potential, ±0.4 kJ/mol)

| conformer | shape | relative energy (kJ/mol) |
| --- | --- | --- |
| 1 | C1-O2-C3-S4 -71°; O2-C3-S4-S5 -82°; C3-S4-S5-C6 99°; S4-S5-C6-C7 -71°; S5-C6-C7-C8 -66° | 0.00 |
| 2 | C1-O2-C3-S4 -69°; O2-C3-S4-S5 -82°; C3-S4-S5-C6 92°; S4-S5-C6-C7 -83°; S5-C6-C7-C8 177° | 4.13 |
| 3 | C1-O2-C3-S4 69°; O2-C3-S4-S5 68°; C3-S4-S5-C6 -82°; S4-S5-C6-C7 -64°; S5-C6-C7-C8 173° | 6.11 |
| 4 | C1-O2-C3-S4 -70°; O2-C3-S4-S5 -69°; C3-S4-S5-C6 84°; S4-S5-C6-C7 178°; S5-C6-C7-C8 -180° | 6.49 |